## Geometry (calculated, gas phase, Å, at the energy minimum)

14
C5H6ClNO
H 1.3424 1.8087 0.7037
C 0.7565 1.4149 -0.1048
O -0.3902 0.0817 -1.4447
H -1.3822 -0.8477 1.6538
C -0.9309 -1.5923 1.0005
H -0.8149 -2.5171 1.5618
C 0.2604 2.1020 -1.2410
N -0.4215 1.3375 -2.0496
H 1.1083 -0.9292 1.3127
C 0.4238 -1.1095 0.4852
C 0.3118 0.1484 -0.2964
Cl 0.4743 3.7518 -1.6046
H -1.6124 -1.7759 0.1729
H 0.8747 -1.8735 -0.1493
SMILES: CCc1cc(Cl)no1

18
C6H9NOS
S 2.6552 0.8674 1.3380
C -2.1368 -1.0973 0.0846
N 0.6096 1.2271 -0.3564
C 3.1475 2.2672 0.3194
H -1.4340 -2.5443 -1.3663
O -0.6444 0.6557 -0.6212
H 3.1982 1.9749 -0.7247
H 2.4441 3.0856 0.4376
H -2.1674 -1.1088 -2.0801
C 0.2077 -0.4975 1.0628
H -2.9593 -0.3882 0.1889
C -0.8547 -0.3610 0.2338
H -2.2133 -1.8066 0.9072
H -3.1879 -2.3425 -1.3373
H 4.1309 2.5632 0.6748
C 1.0978 0.5329 0.6419
C -2.2377 -1.8180 -1.2584
H 0.3444 -1.2098 1.8554
SMILES: CCc1cc(SC)no1

14
C5H7NO
C -1.8175 -0.7829 -0.0968
H 0.1340 1.5391 1.3569
H -0.6153 -0.7330 -1.8954
N 1.5888 -0.5433 -0.7386
O 2.6223 -0.1491 0.1123
C 0.8044 0.9073 0.8040
H 2.8266 1.0958 1.7300
C -0.7903 -0.1218 -1.0118
H -1.1651 0.8446 -1.3519
H -1.9934 -0.1816 0.7944
C 2.1251 0.7099 1.0120
H -1.4699 -1.7636 0.2234
C 0.5181 0.0858 -0.3258
H -2.7679 -0.9071 -0.6126
SMILES: CCc1ccon1

29
C12H11F3N2O
H 2.2706 -2.4950 -2.2097
C -0.9289 0.3983 0.6378
C -1.2437 1.4934 1.4444
F -5.6142 1.8375 0.8863
C -1.9440 -0.4738 0.2376
C 4.6970 -0.3668 -1.2558
C 3.1123 -1.8326 -2.3918
H -0.4598 2.1666 1.7576
C -3.5572 0.8416 1.4347
C 1.0256 -0.7889 -0.5622
O 1.3678 1.0551 0.6146
H 3.9689 -2.4458 -2.6614
C -3.2535 -0.2541 0.6321
H -1.7095 -1.3267 -0.3835
C 0.4467 0.1683 0.2079
F -5.6803 -0.0264 1.9561
H -4.0362 -0.9315 0.3238
H -2.7964 2.5603 2.4673
H 5.4746 -1.0568 -1.5746
N 2.6157 0.6945 0.0900
C -4.9827 1.1062 1.8169
F -5.0766 1.7785 2.9680
H 4.9417 0.0246 -0.2733
C 2.4026 -0.4131 -0.5918
N 3.4389 -1.0893 -1.1904
H 2.8710 -1.1779 -3.2373
H 4.6515 0.4731 -1.9574
C -2.5552 1.7149 1.8403
H 0.5534 -1.6341 -1.0260
SMILES: CN(C)c1cc(-c2ccc(C(F)(F)F)cc2)on1

26
C11H11ClN2O
H -3.5184 -2.3583 -2.8814
C -2.9415 -2.2924 -1.9618
H 1.9069 1.7770 -0.3099
Cl 3.9446 3.0420 3.8856
C -0.2423 0.0548 -0.8008
H 1.8418 1.2817 4.6072
H 0.1906 0.0587 3.2183
C 1.8865 1.6637 0.7649
H -2.4386 -3.2490 -1.7831
C -0.0252 0.1062 0.5388
C 0.9370 0.8314 1.3613
H -0.6421 -0.3109 -3.4143
C 2.8117 2.3496 1.5368
H 0.2828 0.5848 -1.5725
H -1.8542 -1.3509 -4.1494
H -0.4801 -2.0738 -3.2921
H -3.6105 -2.0998 -1.1290
C 0.9239 0.6992 2.7511
C 2.7849 2.1997 2.9180
N -1.7267 -1.3142 0.2378
C -1.1918 -1.2403 -3.2942
C -1.3403 -0.8478 -0.9323
C 1.8460 1.3822 3.5323
O -0.8958 -0.6899 1.1788
N -1.9974 -1.1963 -2.0893
H 3.5484 2.9925 1.0792
SMILES: CN(C)c1cc(-c2ccc(Cl)cc2)on1

26
C11H11FN2O
C -2.9696 1.3340 2.2219
C 1.5912 -0.3385 -0.8025
H 3.9130 1.4753 -2.2313
H 4.2871 -0.7974 -2.6340
C -2.4080 -1.2549 1.3511
N 2.7521 -0.0539 -1.4587
F -4.9716 0.5349 3.1469
C -1.7993 1.0681 1.5203
C -1.5072 -0.2215 1.0789
H -1.1060 1.8742 1.3267
C 3.2607 -1.0540 -2.3838
C 0.6167 0.4486 -0.2563
H 2.7046 1.9893 -1.0554
H -2.1813 -2.2533 1.0069
C -3.8368 0.2883 2.4725
H 3.2475 -2.0309 -1.9131
C -3.5787 -1.0052 2.0513
H -3.2093 2.3268 2.5714
C 2.8918 1.3207 -1.8923
H 0.5276 1.5169 -0.2996
H 2.2051 1.5721 -2.7080
O 1.3235 -1.6334 -0.5785
H 2.6705 -1.0963 -3.3052
N 0.1303 -1.7288 0.1614
C -0.2670 -0.4910 0.3401
H -4.2869 -1.7902 2.2693
SMILES: CN(C)c1cc(-c2ccc(F)cc2)no1